Calculated enthalpies of isomers (gas phase, 298.15 K)

C8H12F2O (±0.009 eV)

isomer,relative enthalpy (eV)
CC(C)/C=C/C(=O)CC(F)F,0.000
CC(C)/C=C\C(=O)CC(F)F,0.092

C5H7BO6 (±0.01 eV)

isomer,relative enthalpy (eV)
O=C(O)COC(=O)/C=C/B(O)O,0.166
O=C(O)COC(=O)/C=C\B(O)O,0.000

C7H9Cl (±0.008 eV)

isomer,relative enthalpy (eV)
CC#C[C@H]1CC[C@H]1Cl,0.077
CC#C[C@H]1CC[C@@H]1Cl,0.000

C10H16ClN4OPS (±0.012 eV)

isomer,relative enthalpy (eV)
CN(C)/C=C/C[P@](C)N(C(=O)CCl)c1csnn1,0.000
CN(C)/C=C\C[P@](C)N(C(=O)CCl)c1csnn1,0.206

C17H27N3O2S (±0.014 eV)

isomer,relative enthalpy (eV)
CN(c1ccccc1)[C@H]1CNC[C@@H](S(=O)(=O)C2CCNCC2)C1,0.190
CN(c1ccccc1)[C@H]1CNC[C@H](S(=O)(=O)C2CCNCC2)C1,0.000

C8H12F3NO (±0.02 eV)

isomer,relative enthalpy (eV)
C=C[C@H](COC)N/C=C/C(F)(F)F,0.609
CN(C)C/C=C/C(=O)CC(F)(F)F,0.000

C9H13NO2S (±0.01 eV)

isomer,relative enthalpy (eV)
C=C[C@H](S/C=C/CC(C)=O)C(N)=O,0.084
C=C[C@H](S/C=C\CC(C)=O)C(N)=O,0.000

C10H9ClO2 (±0.01 eV)

isomer,relative enthalpy (eV)
O=C/C=C\[C@H](O)c1ccc(Cl)cc1,0.084
O=C/C=C/[C@H](O)c1ccc(Cl)cc1,0.000